## Calculated reaction enthalpies from bond strengths (gas phase, 298.15 K, bond dissociation enthalpies in kJ/mol, ±3 kJ/mol)

NC(=O)c1cc(-c2ccccc2)ccn1 + chlorine (ClCl) -> NC(=O)c1cc(-c2ccccc2)cc(Cl)n1 + hydrogen chloride (Cl): ΔH -127 kJ/mol
  broken: C-H in NC(=O)c1cc(-c2ccccc2)ccn1 453, Cl-Cl in chlorine (ClCl) 242
  formed: C-Cl in NC(=O)c1cc(-c2ccccc2)cc(Cl)n1 391, H-Cl in hydrogen chloride (Cl) 431